## Geometry and vibrations of CSC1(C)CCCCCC1, C9H18S, computed (isolated molecules, Å, at the energy minimum)

28
C9H18S
C -1.462 2.681 -1.415
H -1.408 3.447 -2.185
H -1.905 3.117 -0.523
H 1.810 -2.332 0.859
H -0.455 0.919 2.329
H -0.253 -3.452 0.302
H -0.571 -1.299 1.625
H 1.375 -0.573 -1.602
H -0.451 -2.521 -1.167
C -0.089 -2.465 -0.136
S 0.233 2.150 -1.126
C -0.944 -1.439 0.606
C 1.813 -0.792 -0.625
C 1.448 0.309 0.371
H 2.172 1.126 0.312
H -1.013 -0.290 -1.202
H -1.951 -1.846 0.706
C 1.409 -2.186 -0.149
C -1.038 -0.096 -0.127
H -1.212 2.233 1.428
C -0.299 1.646 1.528
H 1.892 -2.934 -0.782
H -2.006 0.364 0.080
H 0.508 2.315 1.822
C 0.049 0.927 0.229
H 2.895 -0.783 -0.768
H 1.536 -0.092 1.386
H -2.083 1.865 -1.778

Frequencies (harmonic, cm-1): 82, 97, 141, 191, 217, 241, 256, 269, 292, 308, 341, 382, 392, 425, 500, 506, 625, 739, 755, 812, 831, 853, 868, 939, 963, 972, 975, 983, 1000, 1021, 1073, 1088, 1104, 1127, 1147, 1202, 1226, 1234, 1255, 1298, 1314, 1320, 1354, 1363, 1380, 1383, 1394, 1396, 1402, 1412, 1475, 1484, 1489, 1490, 1493, 1495, 1497, 1502, 1508, 1512, 3013, 3016, 3017, 3024, 3027, 3029, 3034, 3044, 3057, 3063, 3067, 3073, 3074, 3080, 3097, 3120, 3132, 3140
Zero-point energy: 160.8 kcal/mol
Entropy at 298.15 K (vibrations below 60 cm^-1 counted as 60): 427.0 J/(mol K)
Rotational constants (GHz): 1.830, 0.777, 0.717